**Bonds broken and formed (computed, gas phase, 298.15 K, bond dissociation enthalpies in kJ/mol, ±2 kJ/mol)**

NC(O)C(=O)NCCO + F → OCCNF + NC(O)C=O: ΔH 319.8 kJ/mol
  broken: N-C in NC(O)C(=O)NCCO 432.6, F-H in F 570.3
  formed: N-F in OCCNF 294.5, C-H in NC(O)C=O 388.6